Torsional energies of O=C=CCF, computed (gas phase, the rest relaxed at each angle, atoms numbered as in the SMILES, hydrogens last, ±0.1 kcal/mol)

C2-C3-C4-F5 angle (degrees)  torsional energy (kcal/mol)
0                            3.0
15                           3.0
30                           3.0
45                           2.5
60                           1.7
75                           0.7
90                           0.1
105                          0.0
120                          0.4
135                          1.4
150                          2.7
165                          4.1
180                          4.9
195                          4.1
210                          2.7
225                          1.4
240                          0.4
255                          0.0
270                          0.1
285                          0.7
300                          1.7
315                          2.5
330                          3.0
345                          3.0